**Calculated bond lengths and angles (gas phase, atoms numbered as in the SMILES, hydrogens last)**

CC(C)(CC(=O)O)Oc1nc(C(F)(F)F)nc(/C=N/O)c1/C=N/O:

bond: length (Å)
C1-C2: 1.518
C2-C3: 1.519
C2-C4: 1.537
C4-C5: 1.505
C5=O6: 1.203
C5-O7: 1.349
C2-O8: 1.462
O8-C9: 1.331
C9:N10: 1.315
N10:C11: 1.336
C11-C12: 1.520
C12-F13: 1.338
C12-F14: 1.321
C12-F15: 1.337
C11:N16: 1.307
N16:C17: 1.353
C17-C18: 1.467
C18=N19: 1.278
N19-O20: 1.390
C17:C21: 1.393
C21-C22: 1.463
C22=N23: 1.278
N23-O24: 1.393
C21:C9: 1.418
C1-H25: 1.088
C1-H26: 1.087
C1-H27: 1.088
C3-H28: 1.090
C3-H29: 1.085
C3-H30: 1.089
C4-H31: 1.086
C4-H32: 1.088
O7-H33: 0.966
C18-H34: 1.082
O20-H35: 0.960
C22-H36: 1.085
O24-H37: 0.960

angle: value (degrees)
C1-C2-C3: 110.4
C1-C2-C4: 111.3
C1-C2-O8: 102.3
C3-C2-C4: 110.9
C3-C2-O8: 111.2
C4-C2-O8: 110.4
C2-C4-C5: 112.1
C4-C5-O6: 125.5
C4-C5-O7: 111.9
O6-C5-O7: 122.6
C2-O8-C9: 122.9
O8-C9-N10: 121.5
O8-C9-C21: 115.8
N10-C9-C21: 122.7

CC(C)(CC(=O)O)Oc1nc(C(F)(F)F)nc(/C=N/O)c1/C=N\O:

bond: length (Å)
C1-C2: 1.518
C2-C3: 1.518
C2-C4: 1.540
C4-C5: 1.503
C5=O6: 1.202
C5-O7: 1.352
C2-O8: 1.463
O8-C9: 1.322
C9:N10: 1.322
N10:C11: 1.332
C11-C12: 1.520
C12-F13: 1.337
C12-F14: 1.336
C12-F15: 1.323
C11:N16: 1.310
N16:C17: 1.354
C17-C18: 1.467
C18=N19: 1.277
N19-O20: 1.387
C17:C21: 1.387
C21-C22: 1.477
C22=N23: 1.277
N23-O24: 1.398
C21:C9: 1.415
C1-H25: 1.088
C1-H26: 1.088
C1-H27: 1.089
C3-H28: 1.085
C3-H29: 1.089
C3-H30: 1.088
C4-H31: 1.088
C4-H32: 1.087
O7-H33: 0.966
C18-H34: 1.085
O20-H35: 0.961
C22-H36: 1.080
O24-H37: 0.960

angle: value (degrees)
C1-C2-C3: 110.9
C1-C2-C4: 110.9
C1-C2-O8: 101.8
C3-C2-C4: 114.0
C3-C2-O8: 110.4
C4-C2-O8: 108.1
C2-C4-C5: 113.0
C4-C5-O6: 125.4
C4-C5-O7: 112.4
O6-C5-O7: 122.2
C2-O8-C9: 123.1
O8-C9-N10: 121.6
O8-C9-C21: 116.0
N10-C9-C21: 122.4